# Conformers, computed (gas phase, atoms numbered as in the SMILES, hydrogens last, ±0.004 eV)

## CSCOC(=O)C[N+](=O)[O-]

conformer,shape,energy above the lowest (eV)
1,C1-S2-C3-O4 -84°; S2-C3-O4-C5 93°; C3-O4-C5-O6 1°; O4-C5-C7-N8 179°; C5-C7-N8-O9 92°,0.000
2,C1-S2-C3-O4 73°; S2-C3-O4-C5 82°; C3-O4-C5-O6 4°; O4-C5-C7-N8 -178°; C5-C7-N8-O9 87°,0.010
3,C1-S2-C3-O4 68°; S2-C3-O4-C5 -170°; C3-O4-C5-O6 -6°; O4-C5-C7-N8 -32°; C5-C7-N8-O9 119°,0.021
4,C1-S2-C3-O4 71°; S2-C3-O4-C5 177°; C3-O4-C5-O6 0°; O4-C5-C7-N8 -178°; C5-C7-N8-O9 -92°,0.042
5,C1-S2-C3-O4 -72°; S2-C3-O4-C5 177°; C3-O4-C5-O6 -1°; O4-C5-C7-N8 174°; C5-C7-N8-O9 93°,0.043

## CSCOC(=O)Cc1ccccc1

conformer,shape,energy above the lowest (eV)
1,C1-S2-C3-O4 -68°; S2-C3-O4-C5 104°; C3-O4-C5-O6 9°; O4-C5-C7-C8 84°; C5-C7-C8-C9 90°,0.000
2,C1-S2-C3-O4 62°; S2-C3-O4-C5 78°; C3-O4-C5-O6 12°; O4-C5-C7-C8 65°; C5-C7-C8-C9 -110°,0.003
3,C1-S2-C3-O4 -68°; S2-C3-O4-C5 164°; C3-O4-C5-O6 6°; O4-C5-C7-C8 75°; C5-C7-C8-C9 79°,0.050
4,C1-S2-C3-O4 83°; S2-C3-O4-C5 -96°; C3-O4-C5-O6 3°; O4-C5-C7-C8 82°; C5-C7-C8-C9 82°,0.051
5,C1-S2-C3-O4 69°; S2-C3-O4-C5 -170°; C3-O4-C5-O6 -5°; O4-C5-C7-C8 -78°; C5-C7-C8-C9 98°,0.054

## C[Si](C)(C)CC(=O)OCCN

conformer,shape,energy above the lowest (eV)
1,C1-Si2-C5-C6 -176°; Si2-C5-C6-O7 89°; C5-C6-O8-C9 174°; C6-O8-C9-C10 -94°; O8-C9-C10-N11 58°,0.000
2,C1-Si2-C5-C6 62°; Si2-C5-C6-O7 88°; C5-C6-O8-C9 174°; C6-O8-C9-C10 -174°; O8-C9-C10-N11 63°,0.005
3,C1-Si2-C5-C6 -59°; Si2-C5-C6-O7 89°; C5-C6-O8-C9 178°; C6-O8-C9-C10 -174°; O8-C9-C10-N11 -65°,0.031
4,C1-Si2-C5-C6 38°; Si2-C5-C6-O7 -104°; C5-C6-O8-C9 -178°; C6-O8-C9-C10 84°; O8-C9-C10-N11 63°,0.035
5,C1-Si2-C5-C6 170°; Si2-C5-C6-O7 79°; C5-C6-O8-C9 176°; C6-O8-C9-C10 85°; O8-C9-C10-N11 63°,0.040

## C[Si](C)(C)CC(=O)OCCO

conformer,shape,energy above the lowest (eV)
1,C1-Si2-C5-C6 173°; Si2-C5-C6-O7 83°; C5-C6-O8-C9 176°; C6-O8-C9-C10 -88°; O8-C9-C10-O11 60°; hydrogen bond O11-H···O7 2.06 Å,0.000
2,C1-Si2-C5-C6 -59°; Si2-C5-C6-O7 -87°; C5-C6-O8-C9 -175°; C6-O8-C9-C10 88°; O8-C9-C10-O11 -58°; hydrogen bond O11-H···O7 2.10 Å,0.001
3,C1-Si2-C5-C6 170°; Si2-C5-C6-O7 -92°; C5-C6-O8-C9 -180°; C6-O8-C9-C10 75°; O8-C9-C10-O11 -90°; hydrogen bond O11-H···O7 1.88 Å,0.030
4,C1-Si2-C5-C6 175°; Si2-C5-C6-O7 82°; C5-C6-O8-C9 171°; C6-O8-C9-C10 75°; O8-C9-C10-O11 -92°; hydrogen bond O11-H···O7 1.90 Å,0.035
5,C1-Si2-C5-C6 60°; Si2-C5-C6-O7 86°; C5-C6-O8-C9 177°; C6-O8-C9-C10 -179°; O8-C9-C10-O11 -63°,0.060

## C[Si](C)(C)CC(=O)OCOc1ccccc1

conformer,shape,energy above the lowest (eV)
1,C1-Si2-C5-C6 -58°; Si2-C5-C6-O7 88°; C5-C6-O8-C9 176°; C6-O8-C9-O10 -125°; O8-C9-O10-C11 72°,0.000
2,C1-Si2-C5-C6 -70°; Si2-C5-C6-O7 80°; C5-C6-O8-C9 179°; C6-O8-C9-O10 83°; O8-C9-O10-C11 74°,0.065
3,C1-Si2-C5-C6 -45°; Si2-C5-C6-O7 99°; C5-C6-O8-C9 -176°; C6-O8-C9-O10 86°; O8-C9-O10-C11 74°,0.070
4,C1-Si2-C5-C6 -72°; Si2-C5-C6-O7 76°; C5-C6-O8-C9 179°; C6-O8-C9-O10 170°; O8-C9-O10-C11 78°,0.078
5,C1-Si2-C5-C6 62°; Si2-C5-C6-O7 87°; C5-C6-O8-C9 176°; C6-O8-C9-O10 -170°; O8-C9-O10-C11 -78°,0.096

## C[Si](C)(C)CC(=O)OCc1ccc(N)cc1

conformer,shape,energy above the lowest (eV)
1,C1-Si2-C5-C6 -178°; Si2-C5-C6-O7 89°; C5-C6-O8-C9 179°; C6-O8-C9-C10 88°; O8-C9-C10-C11 -92°,0.000
2,C1-Si2-C5-C6 161°; Si2-C5-C6-O7 -98°; C5-C6-O8-C9 -180°; C6-O8-C9-C10 -87°; O8-C9-C10-C11 91°,0.006
3,C1-Si2-C5-C6 171°; Si2-C5-C6-O7 82°; C5-C6-O8-C9 175°; C6-O8-C9-C10 -176°; O8-C9-C10-C11 80°,0.010
4,C1-Si2-C5-C6 82°; Si2-C5-C6-O7 103°; C5-C6-O8-C9 176°; C6-O8-C9-C10 -172°; O8-C9-C10-C11 -91°,0.019
5,C1-Si2-C5-C6 -42°; Si2-C5-C6-O7 98°; C5-C6-O8-C9 175°; C6-O8-C9-C10 -174°; O8-C9-C10-C11 76°,0.021